**Conformers (calculated, isolated molecules, atoms numbered as in the SMILES, hydrogens last, machine-learned potential, ±0.004 eV)**

**CC(=O)N[C@]1(Cl)[C@H](N)CCCC[C@H]1O**

conformer: shape | energy above the lowest (eV)
1: C1-C2-N4-C5 168°; C2-N4-C5-Cl6 -70°; C5-C7-N8-H20 69°; C12-C13-O14-H31 -168°; hydrogen bond N4-H···N8 2.11 Å | 0.000
2: C1-C2-N4-C5 167°; C2-N4-C5-Cl6 -65°; C5-C7-N8-H20 70°; C12-C13-O14-H31 -162°; hydrogen bond N4-H···N8 2.04 Å | 0.063
3: C1-C2-N4-C5 -13°; C2-N4-C5-Cl6 -62°; C5-C7-N8-H20 67°; C12-C13-O14-H31 -173°; hydrogen bond N4-H···N8 2.10 Å | 0.178
4: C1-C2-N4-C5 -167°; C2-N4-C5-Cl6 67°; C5-C7-N8-H20 62°; C12-C13-O14-H31 -178°; hydrogen bond N8-H···O3 2.08 Å | 0.189

**CC(=O)N[C@]1(Cl)[C@@H](N)CCCC[C@H]1O**

1: C1-C2-N4-C5 171°; C2-N4-C5-Cl6 -67°; C5-C7-N8-H20 77°; C12-C13-O14-H31 -171°; hydrogen bond N4-H···N8 1.99 Å; hydrogen bond O14-H···O3 1.86 Å | 0.000
2: C1-C2-N4-C5 170°; C2-N4-C5-Cl6 -71°; C5-C7-N8-H20 -169°; C12-C13-O14-H31 -178°; hydrogen bond N4-H···N8 1.99 Å; hydrogen bond O14-H···O3 1.71 Å | 0.000
3: C1-C2-N4-C5 174°; C2-N4-C5-Cl6 -65°; C5-C7-N8-H20 -167°; C12-C13-O14-H31 -167°; hydrogen bond N4-H···N8 2.09 Å; hydrogen bond O14-H···O3 2.18 Å | 0.098
4: C1-C2-N4-C5 -169°; C2-N4-C5-Cl6 65°; C5-C7-N8-H20 -59°; C12-C13-O14-H31 61°; hydrogen bond N4-H···O14 2.08 Å; hydrogen bond N8-H···O3 2.23 Å | 0.116
5: C1-C2-N4-C5 -163°; C2-N4-C5-Cl6 174°; C5-C7-N8-H20 -166°; C12-C13-O14-H31 169° | 0.168

**CC(=O)N[C@]1(Cl)[C@@H](N)CCCC[C@@H]1O**

1: C1-C2-N4-C5 -169°; C2-N4-C5-Cl6 70°; C5-C7-N8-H20 172°; C12-C13-O14-H31 174°; hydrogen bond N4-H···O14 2.15 Å | 0.000
2: C1-C2-N4-C5 -170°; C2-N4-C5-Cl6 74°; C5-C7-N8-H20 -51°; C12-C13-O14-H31 173°; hydrogen bond N4-H···O14 2.09 Å; hydrogen bond N8-H···O3 1.99 Å | 0.015
3: C1-C2-N4-C5 -170°; C2-N4-C5-Cl6 69°; C5-C7-N8-H20 -66°; C12-C13-O14-H31 173° | 0.021
4: C1-C2-N4-C5 -167°; C2-N4-C5-Cl6 69°; C5-C7-N8-H20 -60°; C12-C13-O14-H31 176°; hydrogen bond N4-H···O14 2.17 Å | 0.034
5: C1-C2-N4-C5 170°; C2-N4-C5-Cl6 -72°; C5-C7-N8-H20 -161°; C12-C13-O14-H31 154°; hydrogen bond N4-H···N8 1.95 Å; hydrogen bond O14-H···O3 1.95 Å | 0.039

**CC(=O)N[C@]1(Cl)CC[C@H](OCCO)[C@@H](C)C1**

1: C1-C2-N4-C5 178°; C2-N4-C5-Cl6 179°; C8-C9-O10-C11 69°; C9-O10-C11-C12 -164°; O10-C11-C12-O13 68°; N4 on C5 equatorial; Cl6 on C5 axial; O10 on C9 axial; C15 on C14 axial; hydrogen bond O13-H···O3 2.00 Å | 0.000
2: C1-C2-N4-C5 168°; C2-N4-C5-Cl6 -66°; C8-C9-O10-C11 67°; C9-O10-C11-C12 178°; O10-C11-C12-O13 60°; N4 on C5 equatorial; Cl6 on C5 axial; O10 on C9 axial; C15 on C14 axial | 0.126
3: C1-C2-N4-C5 176°; C2-N4-C5-Cl6 179°; C8-C9-O10-C11 64°; C9-O10-C11-C12 169°; O10-C11-C12-O13 -60°; N4 on C5 equatorial; Cl6 on C5 axial; O10 on C9 axial; C15 on C14 axial | 0.129
4: C1-C2-N4-C5 177°; C2-N4-C5-Cl6 179°; C8-C9-O10-C11 83°; C9-O10-C11-C12 89°; O10-C11-C12-O13 56°; N4 on C5 equatorial; Cl6 on C5 axial; O10 on C9 axial; C15 on C14 axial; hydrogen bond O13-H···O10 2.27 Å | 0.207
5: C1-C2-N4-C5 -167°; C2-N4-C5-Cl6 65°; C8-C9-O10-C11 159°; C9-O10-C11-C12 159°; O10-C11-C12-O13 -72°; N4 on C5 equatorial; Cl6 on C5 axial; O10 on C9 axial; C15 on C14 axial | 0.226

**CC(=O)N[C@]1(Cl)Cc2c(/C=N/O)n[nH]c2C[C@H]1F**

1: C1-C2-N4-C5 165°; C2-N4-C5-Cl6 -69°; C8-C9-C10-N11 1°; C10-N11-O12-H26 -178° | 0.000
2: C1-C2-N4-C5 170°; C2-N4-C5-Cl6 -71°; C8-C9-C10-N11 0°; C10-N11-O12-H26 -178° | 0.009
3: C1-C2-N4-C5 171°; C2-N4-C5-Cl6 -71°; C8-C9-C10-N11 1°; C10-N11-O12-H26 -178° | 0.010
4: C1-C2-N4-C5 -168°; C2-N4-C5-Cl6 71°; C8-C9-C10-N11 -3°; C10-N11-O12-H26 -178° | 0.030
5: C1-C2-N4-C5 171°; C2-N4-C5-Cl6 -174°; C8-C9-C10-N11 -2°; C10-N11-O12-H26 179° | 0.048

**CC(=O)N[C@]1(Cl)Cc2c(/C=N/O)n[nH]c2C[C@@H]1F**

1: C1-C2-N4-C5 171°; C2-N4-C5-Cl6 -62°; C8-C9-C10-N11 -4°; C10-N11-O12-H26 179° | 0.000
2: C1-C2-N4-C5 172°; C2-N4-C5-Cl6 -63°; C8-C9-C10-N11 -3°; C10-N11-O12-H26 179° | 0.001
3: C1-C2-N4-C5 176°; C2-N4-C5-Cl6 -63°; C8-C9-C10-N11 -2°; C10-N11-O12-H26 180° | 0.003
4: C1-C2-N4-C5 -165°; C2-N4-C5-Cl6 67°; C8-C9-C10-N11 5°; C10-N11-O12-H26 179° | 0.083
5: C1-C2-N4-C5 -177°; C2-N4-C5-Cl6 70°; C8-C9-C10-N11 -3°; C10-N11-O12-H26 -179° | 0.083